Conformers (calculated, isolated molecules, atoms numbered as in the SMILES, hydrogens last, from a machine-learned potential, ±0.4 kJ/mol)

**O=[N+]([O-])c1cocc1O**

{"conformer": "1", "shape": "O1-N2-C4-C5 0°; C7-C8-O9-H12 180°; hydrogen bond O9-H···O3 1.97 Å", "relative_energy_kj_per_mol": 0.00}
{"conformer": "2", "shape": "O1-N2-C4-C5 -180°; C7-C8-O9-H12 0°", "relative_energy_kj_per_mol": 28.36}

**CNc1sc2nnccc2c1C(C)C**

{"conformer": "1", "shape": "C1-N2-C3-S4 18°; C10-C11-C12-C13 62°", "relative_energy_kj_per_mol": 0.00}
{"conformer": "2", "shape": "C1-N2-C3-S4 -107°; C10-C11-C12-C13 68°", "relative_energy_kj_per_mol": 8.22}
{"conformer": "3", "shape": "C1-N2-C3-S4 103°; C10-C11-C12-C13 149°", "relative_energy_kj_per_mol": 14.79}

**C1CC(CO[C@@H]2CC[C@@H]3CSCC[C@]34NCNC[C@@H]4C2)CCN1**

{"conformer": "1", "shape": "C2-C3-C4-O5 175°; C3-C4-O5-C6 176°; C4-O5-C6-C7 -82°; C4 on C3 axial; C8 on C9 equatorial; N15 on C14 axial; C19 on C14 equatorial; C13 on C14 axial; C9 on C14 equatorial; C20 on C19 axial", "relative_energy_kj_per_mol": 0.00}
{"conformer": "2", "shape": "C2-C3-C4-O5 178°; C3-C4-O5-C6 171°; C4-O5-C6-C7 -165°; C4 on C3 axial; C8 on C9 equatorial; N15 on C14 axial; C19 on C14 equatorial; C13 on C14 axial; C9 on C14 equatorial; C20 on C19 axial", "relative_energy_kj_per_mol": 2.06}
{"conformer": "3", "shape": "C2-C3-C4-O5 -179°; C3-C4-O5-C6 -82°; C4-O5-C6-C7 -83°; C4 on C3 axial; C8 on C9 equatorial; N15 on C14 axial; C19 on C14 equatorial; C13 on C14 axial; C9 on C14 equatorial; C20 on C19 axial", "relative_energy_kj_per_mol": 4.04}
{"conformer": "4", "shape": "C2-C3-C4-O5 63°; C3-C4-O5-C6 -170°; C4-O5-C6-C7 63°; C4 on C3 axial; C8 on C9 equatorial; N15 on C14 axial; C19 on C14 equatorial; C13 on C14 axial; C9 on C14 equatorial; C20 on C19 axial", "relative_energy_kj_per_mol": 6.39}
{"conformer": "5", "shape": "C2-C3-C4-O5 -60°; C3-C4-O5-C6 179°; C4-O5-C6-C7 -162°; C4 on C3 axial; C8 on C9 equatorial; N15 on C14 axial; C19 on C14 equatorial; C13 on C14 axial; C9 on C14 equatorial; C20 on C19 axial", "relative_energy_kj_per_mol": 6.79}

**C1CC(CO[C@@H]2CC[C@H]3CSCC[C@@]34NCNC[C@@H]4C2)CCN1**

{"conformer": "1", "shape": "C2-C3-C4-O5 -174°; C3-C4-O5-C6 -176°; C4-O5-C6-C7 -151°", "relative_energy_kj_per_mol": 0.00}
{"conformer": "2", "shape": "C2-C3-C4-O5 -177°; C3-C4-O5-C6 84°; C4-O5-C6-C7 -149°", "relative_energy_kj_per_mol": 3.24}
{"conformer": "3", "shape": "C2-C3-C4-O5 62°; C3-C4-O5-C6 172°; C4-O5-C6-C7 69°", "relative_energy_kj_per_mol": 11.09}
{"conformer": "4", "shape": "C2-C3-C4-O5 -176°; C3-C4-O5-C6 -180°; C4-O5-C6-C7 -83°", "relative_energy_kj_per_mol": 13.50}
{"conformer": "5", "shape": "C2-C3-C4-O5 -50°; C3-C4-O5-C6 -68°; C4-O5-C6-C7 -72°", "relative_energy_kj_per_mol": 18.62}

**FC(F)(F)O[C@@H](Br)CBr**

{"conformer": "1", "shape": "F1-C2-O5-C6 -180°; C2-O5-C6-Br7 95°; O5-C6-C8-Br9 69°", "relative_energy_kj_per_mol": 0.00}
{"conformer": "2", "shape": "F1-C2-O5-C6 64°; C2-O5-C6-Br7 98°; O5-C6-C8-Br9 173°", "relative_energy_kj_per_mol": 6.92}
{"conformer": "3", "shape": "F1-C2-O5-C6 -58°; C2-O5-C6-Br7 95°; O5-C6-C8-Br9 -58°", "relative_energy_kj_per_mol": 9.94}
{"conformer": "4", "shape": "F1-C2-O5-C6 45°; C2-O5-C6-Br7 -80°; O5-C6-C8-Br9 67°", "relative_energy_kj_per_mol": 14.63}
{"conformer": "5", "shape": "F1-C2-O5-C6 -156°; C2-O5-C6-Br7 -56°; O5-C6-C8-Br9 55°", "relative_energy_kj_per_mol": 14.80}

**N#CCC(=O)/C=C\c1ccc(C(F)(F)F)cc1**

{"conformer": "1", "shape": "C2-C3-C4-O5 -140°; C3-C4-C6-C7 38°; C6-C7-C8-C9 53°; C10-C11-C12-F13 38°", "relative_energy_kj_per_mol": 0.00}
{"conformer": "2", "shape": "C2-C3-C4-O5 50°; C3-C4-C6-C7 46°; C6-C7-C8-C9 -143°; C10-C11-C12-F13 -37°", "relative_energy_kj_per_mol": 1.84}
{"conformer": "3", "shape": "C2-C3-C4-O5 -49°; C3-C4-C6-C7 -47°; C6-C7-C8-C9 143°; C10-C11-C12-F13 -165°", "relative_energy_kj_per_mol": 1.88}
{"conformer": "4", "shape": "C2-C3-C4-O5 137°; C3-C4-C6-C7 -178°; C6-C7-C8-C9 152°; C10-C11-C12-F13 132°", "relative_energy_kj_per_mol": 2.39}